Isomers of C9H19N8O4P, computed (gas phase, 298.15 K, ±0.3 kcal/mol)

| isomer | relative enthalpy (kcal/mol) |
| --- | --- |
| C[P@@]([C@@H](N)NO)[C@@]1(CN)c2c[nH]nc2[C@@H](O)[C@@]1(NN)[N+](=O)[O-] | 2.8 |
| C[P@@]([C@@H](N)NO)[C@@]1(CN)c2c[nH]nc2[C@H](O)[C@]1(NN)[N+](=O)[O-] | 1.5 |
| C[P@@]([C@@H](N)NO)[C@@]1(CN)c2c[nH]nc2[C@@H](O)[C@]1(NN)[N+](=O)[O-] | 0.1 |
| C[P@@]([C@H](N)NO)[C@@]1(CN)c2c[nH]nc2[C@H](O)[C@@]1(NN)[N+](=O)[O-] | 0.0 |